# Enthalpies of isomers, computed (gas phase, 298.15 K)

## C10H12BNO3 (±0.2 kcal/mol)

isomer: enthalpy above the lowest of these (kcal/mol)
O=C(CCc1ccccc1)/N=C/B(O)O: 0.6
O=C(CCc1ccccc1)/N=C\B(O)O: 0.0

## C8H5N3 (±0.5 kcal/mol)

N#Cc1[nH]cc2ccncc12: 13.3
N#Cc1nc2ccccc2[nH]1: 0.0

## C10H11NO3S (±0.7 kcal/mol)

C=C[C@H](c1ccc([N+](=O)[O-])cc1)[S@](C)=O: 108.4
C=Cc1cccc(S(=O)(=O)NCC=O)c1: 45.0
CSc1cccc(C(=O)OCC(N)=O)c1: 0.0

## C10H12O3S (±0.6 kcal/mol)

C=CO[C@H](/C=C/[S@@](C)=O)c1ccco1: 61.4
CS(=O)(=O)C/C=C\Oc1ccccc1: 15.5
COC[C@H]1C(=O)OC[C@@H]1c1cccs1: 0.0

## C12H14N2O3 (±0.7 kcal/mol)

COC(=O)[C@]1(C(C)=O)CCc2ccnnc2C1: 40.9
CC(=O)NCC(=O)Nc1cccc(C(C)=O)c1: 0.0

## C6H8F3NO3 (±0.6 kcal/mol)

C[C@H]1[C@H](CO)[C@@]1([N+](=O)[O-])C(F)(F)F: 108.0
COCCC(=O)O/N=C/C(F)(F)F: 74.8
O=C(C[C@H]1CO1)NCOC(F)(F)F: 40.1
CC(=O)OCNC(=O)CC(F)(F)F: 0.0